# Conformers, calculated (isolated molecules, atoms numbered as in the SMILES, hydrogens last, from a machine-learned potential, ±0.004 eV)

## C=C/C=C/C=C\C=C/c1ccc(N)cc1

{"conformer": "1", "shape": "C1-C2-C3-C4 180°; C3-C4-C5-C6 180°; C5-C6-C7-C8 172°; C7-C8-C9-C10 -36°; C11-C12-N13-H27 -26°", "energy_above_the_lowest_ev": 0.000}
{"conformer": "2", "shape": "C1-C2-C3-C4 180°; C3-C4-C5-C6 -179°; C5-C6-C7-C8 -172°; C7-C8-C9-C10 -146°; C11-C12-N13-H27 157°", "energy_above_the_lowest_ev": 0.000}
{"conformer": "3", "shape": "C1-C2-C3-C4 180°; C3-C4-C5-C6 174°; C5-C6-C7-C8 -48°; C7-C8-C9-C10 151°; C11-C12-N13-H27 -156°", "energy_above_the_lowest_ev": 0.110}
{"conformer": "4", "shape": "C1-C2-C3-C4 -179°; C3-C4-C5-C6 -174°; C5-C6-C7-C8 47°; C7-C8-C9-C10 31°; C11-C12-N13-H27 156°", "energy_above_the_lowest_ev": 0.116}
{"conformer": "5", "shape": "C1-C2-C3-C4 179°; C3-C4-C5-C6 -33°; C5-C6-C7-C8 167°; C7-C8-C9-C10 149°; C11-C12-N13-H27 -157°", "energy_above_the_lowest_ev": 0.116}

## C=C/C=C/C=C\C=C\c1ccc(N)cc1

{"conformer": "1", "shape": "C1-C2-C3-C4 180°; C3-C4-C5-C6 180°; C5-C6-C7-C8 -180°; C7-C8-C9-C10 0°; C11-C12-N13-H27 -157°", "energy_above_the_lowest_ev": 0.000}
{"conformer": "2", "shape": "C1-C2-C3-C4 -26°; C3-C4-C5-C6 -180°; C5-C6-C7-C8 179°; C7-C8-C9-C10 -4°; C11-C12-N13-H27 157°", "energy_above_the_lowest_ev": 0.135}
{"conformer": "3", "shape": "C1-C2-C3-C4 180°; C3-C4-C5-C6 -37°; C5-C6-C7-C8 175°; C7-C8-C9-C10 178°; C11-C12-N13-H27 26°", "energy_above_the_lowest_ev": 0.137}
{"conformer": "4", "shape": "C1-C2-C3-C4 -180°; C3-C4-C5-C6 -174°; C5-C6-C7-C8 37°; C7-C8-C9-C10 -168°; C11-C12-N13-H27 156°", "energy_above_the_lowest_ev": 0.146}
{"conformer": "5", "shape": "C1-C2-C3-C4 179°; C3-C4-C5-C6 174°; C5-C6-C7-C8 -38°; C7-C8-C9-C10 169°; C11-C12-N13-H27 26°", "energy_above_the_lowest_ev": 0.147}

## COC(=O)COCOC(F)(F)F

{"conformer": "1", "shape": "C1-O2-C3-O4 0°; O2-C3-C5-O6 -174°; C3-C5-O6-C7 -75°; C5-O6-C7-O8 -67°; O6-C7-O8-C9 -82°", "energy_above_the_lowest_ev": 0.000}
{"conformer": "2", "shape": "C1-O2-C3-O4 0°; O2-C3-C5-O6 -176°; C3-C5-O6-C7 -70°; C5-O6-C7-O8 -71°; O6-C7-O8-C9 128°", "energy_above_the_lowest_ev": 0.014}
{"conformer": "3", "shape": "C1-O2-C3-O4 1°; O2-C3-C5-O6 1°; C3-C5-O6-C7 -78°; C5-O6-C7-O8 -67°; O6-C7-O8-C9 -84°", "energy_above_the_lowest_ev": 0.062}
{"conformer": "4", "shape": "C1-O2-C3-O4 -1°; O2-C3-C5-O6 167°; C3-C5-O6-C7 72°; C5-O6-C7-O8 113°; O6-C7-O8-C9 -90°", "energy_above_the_lowest_ev": 0.074}
{"conformer": "5", "shape": "C1-O2-C3-O4 0°; O2-C3-C5-O6 -1°; C3-C5-O6-C7 170°; C5-O6-C7-O8 65°; O6-C7-O8-C9 67°", "energy_above_the_lowest_ev": 0.107}

## C#CC[C@H](C=C)N/C=C\OC

{"conformer": "1", "shape": "C2-C3-C4-C5 -59°; C3-C4-C5-C6 -120°; C3-C4-N7-C8 -163°; C4-N7-C8-C9 -143°; C8-C9-O10-C11 -168°", "energy_above_the_lowest_ev": 0.000}
{"conformer": "2", "shape": "C2-C3-C4-C5 -59°; C3-C4-C5-C6 -121°; C3-C4-N7-C8 -161°; C4-N7-C8-C9 -142°; C8-C9-O10-C11 -155°", "energy_above_the_lowest_ev": 0.000}
{"conformer": "3", "shape": "C2-C3-C4-C5 -71°; C3-C4-C5-C6 0°; C3-C4-N7-C8 -66°; C4-N7-C8-C9 142°; C8-C9-O10-C11 155°", "energy_above_the_lowest_ev": 0.035}
{"conformer": "4", "shape": "C2-C3-C4-C5 68°; C3-C4-C5-C6 3°; C3-C4-N7-C8 -66°; C4-N7-C8-C9 142°; C8-C9-O10-C11 156°", "energy_above_the_lowest_ev": 0.037}
{"conformer": "5", "shape": "C2-C3-C4-C5 -64°; C3-C4-C5-C6 -109°; C3-C4-N7-C8 -73°; C4-N7-C8-C9 -145°; C8-C9-O10-C11 -159°", "energy_above_the_lowest_ev": 0.070}

## COCC/N=C\CO

{"conformer": "1", "shape": "C1-O2-C3-C4 175°; O2-C3-C4-N5 -72°; C3-C4-N5-C6 105°; N5-C6-C7-O8 -85°; C6-C7-O8-H19 52°; hydrogen bond O8-H···O2 1.88 Å", "energy_above_the_lowest_ev": 0.000}
{"conformer": "2", "shape": "C1-O2-C3-C4 -86°; O2-C3-C4-N5 -75°; C3-C4-N5-C6 92°; N5-C6-C7-O8 -100°; C6-C7-O8-H19 59°; hydrogen bond O8-H···O2 1.96 Å", "energy_above_the_lowest_ev": 0.069}
{"conformer": "3", "shape": "C1-O2-C3-C4 -176°; O2-C3-C4-N5 70°; C3-C4-N5-C6 -92°; N5-C6-C7-O8 -146°; C6-C7-O8-H19 66°", "energy_above_the_lowest_ev": 0.122}
{"conformer": "4", "shape": "C1-O2-C3-C4 175°; O2-C3-C4-N5 -71°; C3-C4-N5-C6 100°; N5-C6-C7-O8 175°; C6-C7-O8-H19 -69°", "energy_above_the_lowest_ev": 0.126}
{"conformer": "5", "shape": "C1-O2-C3-C4 -175°; O2-C3-C4-N5 71°; C3-C4-N5-C6 -105°; N5-C6-C7-O8 -69°; C6-C7-O8-H19 -57°", "energy_above_the_lowest_ev": 0.178}

## C[C@H]1C(=O)OC[C@@H]1[SiH3]

{"conformer": "1", "shape": "differs in other angles", "energy_above_the_lowest_ev": 0.000}
{"conformer": "2", "shape": "differs in other angles", "energy_above_the_lowest_ev": 0.093}